# Conformers of COC(=O)[C@@]12CCCC[C@H]1[C@H](SC)SC2 (calculated, gas phase, atoms numbered as in the SMILES, hydrogens last, machine-learned potential, ±0.4 kJ/mol)

{"conformer": "1", "shape": "C1-O2-C3-O4 -1°; O2-C3-C5-C6 62°; C10-C11-S12-C13 -60°; C3 on C5 axial; C15 on C5 equatorial; C11 on C10 equatorial", "energy_above_the_lowest_kj_per_mol": 0.00}
{"conformer": "2", "shape": "C1-O2-C3-O4 -2°; O2-C3-C5-C6 63°; C10-C11-S12-C13 178°; C3 on C5 axial; C15 on C5 equatorial; C11 on C10 equatorial", "energy_above_the_lowest_kj_per_mol": 2.78}
{"conformer": "3", "shape": "C1-O2-C3-O4 2°; O2-C3-C5-C6 -120°; C10-C11-S12-C13 -61°; C3 on C5 axial; C15 on C5 equatorial; C11 on C10 equatorial", "energy_above_the_lowest_kj_per_mol": 4.49}
{"conformer": "4", "shape": "C1-O2-C3-O4 -2°; O2-C3-C5-C6 64°; C10-C11-S12-C13 98°; C3 on C5 axial; C15 on C5 equatorial; C11 on C10 equatorial", "energy_above_the_lowest_kj_per_mol": 7.01}